Calculated isomers (gas phase, 298.15 K)

C9H8BrNO3S (±0.7 kcal/mol):

{"isomer": "O=[N+]([O-])c1ccc(COC(=S)CBr)cc1", "relative_enthalpy_kcal_per_mol": 0.3}
{"isomer": "O=[N+]([O-])c1ccc(CC(=S)OCBr)cc1", "relative_enthalpy_kcal_per_mol": 0.0}

C14H17NO2 (±0.3 kcal/mol):

{"isomer": "C=C[C@@H](Cc1ccccc1)N/C=C/CC(=O)O", "relative_enthalpy_kcal_per_mol": 2.0}
{"isomer": "C=C[C@@H](Cc1ccccc1)N/C=C\\CC(=O)O", "relative_enthalpy_kcal_per_mol": 0.0}

C10H16F2O (±0.2 kcal/mol):

{"isomer": "C=C(CO/C=C\\C(C)(C)C)C(F)F", "relative_enthalpy_kcal_per_mol": 2.1}
{"isomer": "C=C(CO/C=C/C(C)(C)C)C(F)F", "relative_enthalpy_kcal_per_mol": 0.0}

C6H12BN3O4 (±0.6 kcal/mol):

{"isomer": "O=[N+]([O-])[C@@H]1C[C@H]2NCN(B(O)O)[C@H]2C1", "relative_enthalpy_kcal_per_mol": 21.9}
{"isomer": "CCO[C@@H](CO)c1nn[nH]c1B(O)O", "relative_enthalpy_kcal_per_mol": 0.0}